Reaction enthalpies from bond strengths (computed, gas phase, 298.15 K, bond dissociation enthalpies in kcal/mol, machine-learned potential, ±0.5 kcal/mol)

CSc1cnccc1C + ClCl → CSc1cnc(Cl)cc1C + Cl: ΔH -30.8 kcal/mol
  broken: C-H in CSc1cnccc1C 107.1, Cl-Cl in ClCl 57.8
  formed: C-Cl in CSc1cnc(Cl)cc1C 92.7, H-Cl in Cl 103.0